Computed forces (±0.2 kcal/mol/Å), one bond to hydrogen stretched or pressed. Atoms in the order of the SMILES, hydrogens last

molecule      bond    relaxed length (Å)  length (Å)  force on H, away from its neighbour (kcal/mol/Å)  energy above the relaxed shape (kcal/mol)
C#CCCO/C=C/O  C3–H10  1.090               1.199       -60.7                                             3.7